Electron affinities of radicals, computed (isolated molecules, 298.15 K, ±0.5 kcal/mol)

{"radical": "O=C([N]CF)OCCO", "anion": "O=C([N-]CF)OCCO", "electron_affinity_kcal_per_mol": 80.6}
{"radical": "[O]CCOC(=O)NCF", "anion": "O=C(NCF)OCC[O-]", "electron_affinity_kcal_per_mol": 55.2}
{"radical": "C=CN(CCO)C([O])=O", "anion": "C=CN(CCO)C(=O)[O-]", "electron_affinity_kcal_per_mol": 95.7}
{"radical": "CN(C)CC=C[S]", "anion": "CN(C)CC=C[S-]", "electron_affinity_kcal_per_mol": 52.1}
{"radical": "[NH]CN1C=CC=CC1", "anion": "[NH-]CN1C=CC=CC1", "electron_affinity_kcal_per_mol": 32.8}
{"radical": "[O]C(=O)C1(F)CCCC1", "anion": "O=C([O-])C1(F)CCCC1", "electron_affinity_kcal_per_mol": 84.9}